Calculated reaction enthalpies from bond strengths (gas phase, 298.15 K, bond dissociation enthalpies in kJ/mol, ±2 kJ/mol)

NC(=O)CCCC=O + methane, C → CC(CC=O)CC(N)=O + hydrogen, [H][H]: ΔH 46.5 kJ/mol
  broken: C-H in NC(=O)CCCC=O 410.5, C-H in methane, C 438.0
  formed: C-C in CC(CC=O)CC(N)=O 366.6, H-H in hydrogen, [H][H] 435.4